**Calculated tautomers (gas phase, 298.15 K, ±1.4 kJ/mol)**

{"tautomer_a": "CC(=O)C(=O)CN", "tautomer_b": "C=C(O)C(=O)CN", "delta_h_a_to_b_kj_per_mol": 18.4, "delta_g_a_to_b_kj_per_mol": 23.5, "b_at_equilibrium": "<1"}
{"tautomer_a": "CC(=O)C(=O)CN", "tautomer_b": "CC(=O)C(O)C=N", "delta_h_a_to_b_kj_per_mol": 13.7, "delta_g_a_to_b_kj_per_mol": 19.2, "b_at_equilibrium": "<1"}
{"tautomer_a": "CC(=O)C(=O)CN", "tautomer_b": "C=C(O)C(O)C=N", "delta_h_a_to_b_kj_per_mol": 58.3, "delta_g_a_to_b_kj_per_mol": 66.3, "b_at_equilibrium": "<1"}
{"tautomer_a": "CC(=O)C(=O)CN", "tautomer_b": "CC(O)C(=O)C=N", "delta_h_a_to_b_kj_per_mol": 28.6, "delta_g_a_to_b_kj_per_mol": 34.0, "b_at_equilibrium": "<1"}